# Heats of reaction (calculated, isolated molecules, 298.15 K, from a machine-learned potential, ±3 kJ/mol)

reaction	type	ΔH (kJ/mol)	ΔG (kJ/mol)	log10 K
CC(=O)NC(N)C(=O)OCN(C)C + water, O = CC(=O)NC(N)C(=O)O + CN(C)CO	hydrolysis of the C(=O)-O bond	4	0	0.0
CC(=O)NC(N)C(=O)OCN(C)C + chlorine, ClCl = CC(=O)NC(N)(Cl)C(=O)OCN(C)C + hydrogen chloride, Cl	chlorination of a saturated carbon	-121	-115	20.2